## Effects of one substituent (computed, gas phase, 298.15 K, machine-learned potential, ±0.5 kcal/mol)

### Bond dissociation enthalpy

{"substituent": "methoxycarbonyl", "molecule": "COC(=O)CNS(=O)(=O)CC(N)=O", "product": "[CH2]C(=O)OC + [NH]S(=O)(=O)CC(N)=O", "bond_dissociation_enthalpy_kcal_per_mol": 86.7}
{"substituent": "dimethylamino", "molecule": "CN(C)CNS(=O)(=O)CC(N)=O", "product": "[CH2]N(C)C + [NH]S(=O)(=O)CC(N)=O", "bond_dissociation_enthalpy_kcal_per_mol": 87.3}
{"substituent": "amino", "molecule": "NCNS(=O)(=O)CC(N)=O", "product": "[CH2]N + [NH]S(=O)(=O)CC(N)=O", "bond_dissociation_enthalpy_kcal_per_mol": 88.2}
{"substituent": "H", "molecule": "CNS(=O)(=O)CC(N)=O", "product": "[CH3] + [NH]S(=O)(=O)CC(N)=O", "bond_dissociation_enthalpy_kcal_per_mol": 90.4}
{"substituent": "isopropyl", "molecule": "CC(C)CNS(=O)(=O)CC(N)=O", "product": "[CH2]C(C)C + [NH]S(=O)(=O)CC(N)=O", "bond_dissociation_enthalpy_kcal_per_mol": 92.5}

{"substituent": "H", "molecule": "CC(C)CO", "product": "[CH2]C(C)C + [OH]", "bond_dissociation_enthalpy_kcal_per_mol": 94.4}
{"substituent": "chloro", "molecule": "CC(CO)CCl", "product": "[CH2]C(C)CCl + [OH]", "bond_dissociation_enthalpy_kcal_per_mol": 95.0}
{"substituent": "carboxy", "molecule": "CC(CO)CC(=O)O", "product": "[CH2]C(C)CC(=O)O + [OH]", "bond_dissociation_enthalpy_kcal_per_mol": 95.7}
{"substituent": "amino", "molecule": "CC(CN)CO", "product": "[CH2]C(C)CN + [OH]", "bond_dissociation_enthalpy_kcal_per_mol": 97.2}
{"substituent": "acetoxy", "molecule": "CC(=O)OCC(C)CO", "product": "[CH2]C(C)COC(C)=O + [OH]", "bond_dissociation_enthalpy_kcal_per_mol": 97.4}

### Proton affinity

{"substituent": "methylsulfonyl", "molecule": "CS(=O)(=O)c1nccs1", "product": "CS(=O)(=O)c1[nH+]ccs1", "proton_affinity_kcal_per_mol": 209.9}
{"substituent": "methoxycarbonyl", "molecule": "COC(=O)c1nccs1", "product": "COC(=O)c1[nH+]ccs1", "proton_affinity_kcal_per_mol": 217.6}
{"substituent": "hydroxymethyl", "molecule": "OCc1nccs1", "product": "OCc1[nH+]ccs1", "proton_affinity_kcal_per_mol": 221.3}
{"substituent": "benzyl", "molecule": "c1ccc(Cc2nccs2)cc1", "product": "c1ccc(Cc2[nH+]ccs2)cc1", "proton_affinity_kcal_per_mol": 225.9}
{"substituent": "dimethylamino", "molecule": "CN(C)c1nccs1", "product": "CN(C)c1[nH+]ccs1", "proton_affinity_kcal_per_mol": 229.4}